Bond dissociation enthalpy by substituent, calculated (isolated molecules, 298.15 K, ±0.5 kcal/mol)

| substituent | molecule | product | bond dissociation enthalpy (kcal/mol) |
| --- | --- | --- | --- |
| aminomethyl | C=CCCCC(Cl)CN | [CH2]CC=C + [CH2]C(Cl)CN | 89.1 |
| H | C=CCCCCCl | [CH2]CC=C + [CH2]CCl | 89.4 |
| cyclobutyl | C=CCCCC(Cl)C1CCC1 | [CH2]CC=C + [CH2]C(Cl)C1CCC1 | 89.6 |
| methoxycarbonyl | C=CCCCC(Cl)C(=O)OC | [CH2]CC=C + [CH2]C(Cl)C(=O)OC | 89.6 |
| dihydroxyboryl | C=CCCCC(Cl)B(O)O | [CH2]CC=C + [CH2]C(Cl)B(O)O | 89.7 |
| fluoro | C=CCCCC(F)Cl | [CH2]CC=C + [CH2]C(F)Cl | 90.6 |
| 4-cyanophenyl | C=CCCCC(Cl)c1ccc(C#N)cc1 | [CH2]CC=C + [CH2]C(Cl)c1ccc(C#N)cc1 | 90.7 |
| carbamoyl | C=CCCCC(Cl)C(N)=O | [CH2]CC=C + [CH2]C(Cl)C(N)=O | 91.0 |

| substituent | molecule | product | bond dissociation enthalpy (kcal/mol) |
| --- | --- | --- | --- |
| amino | C#CCOCN | C#C[CH]OCN + [H] | 83.9 |
| H | C#CCOC | C#C[CH]OC + [H] | 83.9 |
| ethyl | C#CCOCCC | C#C[CH]OCCC + [H] | 83.9 |
| isopropyl | C#CCOCC(C)C | C#C[CH]OCC(C)C + [H] | 83.9 |
| tert-butyl | C#CCOCC(C)(C)C | C#C[CH]OCC(C)(C)C + [H] | 83.9 |
| methoxycarbonyl | C#CCOCC(=O)OC | C#C[CH]OCC(=O)OC + [H] | 84.2 |
| hydroxymethyl | C#CCOCCO | C#C[CH]OCCO + [H] | 84.5 |
| hydroxy | C#CCOCO | C#C[CH]OCO + [H] | 84.6 |
| acetamido | C#CCOCNC(C)=O | C#C[CH]OCNC(C)=O + [H] | 84.7 |
| formyl | C#CCOCC=O | C#C[CH]OCC=O + [H] | 84.7 |
| carbamoyl | C#CCOCC(N)=O | C#C[CH]OCC(N)=O + [H] | 85.0 |
| phenyl | C#CCOCc1ccccc1 | C#C[CH]OCc1ccccc1 + [H] | 85.0 |
| dimethylamino | C#CCOCN(C)C | C#C[CH]OCN(C)C + [H] | 85.1 |
| trifluoromethyl | C#CCOCC(F)(F)F | C#C[CH]OCC(F)(F)F + [H] | 85.1 |
| mercapto | C#CCOCS | C#C[CH]OCS + [H] | 85.1 |
| methyl | C#CCOCC | C#C[CH]OCC + [H] | 85.3 |
| aminomethyl | C#CCOCCN | C#C[CH]OCCN + [H] | 85.4 |
| carboxy | C#CCOCC(=O)O | C#C[CH]OCC(=O)O + [H] | 85.4 |
| cyclopropyl | C#CCOCC1CC1 | C#C[CH]OCC1CC1 + [H] | 85.5 |
| vinyl | C#CCOCC=C | C#C[CH]OCC=C + [H] | 85.6 |
| benzyl | C#CCOCCc1ccccc1 | C#C[CH]OCCc1ccccc1 + [H] | 85.7 |
| ethynyl | C#CCOCC#C | C#C[CH]OCC#C + [H] | 85.7 |
| methylthio | C#CCOCSC | C#C[CH]OCSC + [H] | 85.8 |
| methoxy | C#CCOCOC | C#C[CH]OCOC + [H] | 85.9 |
| acetyl | C#CCOCC(C)=O | C#C[CH]OCC(C)=O + [H] | 85.9 |
| acetoxy | C#CCOCOC(C)=O | C#C[CH]OCOC(C)=O + [H] | 86.0 |
| 4-(trifluoromethyl)phenyl | C#CCOCc1ccc(C(F)(F)F)cc1 | C#C[CH]OCc1ccc(C(F)(F)F)cc1 + [H] | 86.2 |
| cyano | C#CCOCC#N | C#C[CH]OCC#N + [H] | 86.3 |
| nitro | C#CCOC[N+](=O)[O-] | C#C[CH]OC[N+](=O)[O-] + [H] | 86.8 |
| fluoro | C#CCOCF | C#C[CH]OCF + [H] | 86.9 |
| bromo | C#CCOCBr | C#C[CH]OCBr + [H] | 87.0 |
| methylsulfonyl | C#CCOCS(C)(=O)=O | C#C[CH]OCS(C)(=O)=O + [H] | 87.6 |
| chloro | C#CCOCCl | C#C[CH]OCCl + [H] | 87.8 |

| substituent | molecule | product | bond dissociation enthalpy (kcal/mol) |
| --- | --- | --- | --- |
| nitro | NC(C(=O)OC[N+](=O)[O-])c1ccccc1 | [NH2] + O=C([CH]c1ccccc1)OC[N+](=O)[O-] | 69.4 |
| acetoxy | CC(=O)OCOC(=O)C(N)c1ccccc1 | CC(=O)OCOC(=O)[CH]c1ccccc1 + [NH2] | 69.4 |
| fluoro | NC(C(=O)OCF)c1ccccc1 | [NH2] + O=C([CH]c1ccccc1)OCF | 69.5 |
| chloro | NC(C(=O)OCCl)c1ccccc1 | [NH2] + O=C([CH]c1ccccc1)OCCl | 69.5 |
| cyano | N#CCOC(=O)C(N)c1ccccc1 | N#CCOC(=O)[CH]c1ccccc1 + [NH2] | 69.7 |
| hydroxy | NC(C(=O)OCO)c1ccccc1 | [NH2] + O=C([CH]c1ccccc1)OCO | 69.8 |
| trifluoromethyl | NC(C(=O)OCC(F)(F)F)c1ccccc1 | [NH2] + O=C([CH]c1ccccc1)OCC(F)(F)F | 70.0 |
| ethynyl | C#CCOC(=O)C(N)c1ccccc1 | C#CCOC(=O)[CH]c1ccccc1 + [NH2] | 70.0 |
| mercapto | NC(C(=O)OCS)c1ccccc1 | [NH2] + O=C([CH]c1ccccc1)OCS | 70.0 |
| formyl | NC(C(=O)OCC=O)c1ccccc1 | [NH2] + O=CCOC(=O)[CH]c1ccccc1 | 70.0 |
| carboxy | NC(C(=O)OCC(=O)O)c1ccccc1 | [NH2] + O=C(O)COC(=O)[CH]c1ccccc1 | 70.1 |
| H | COC(=O)C(N)c1ccccc1 | COC(=O)[CH]c1ccccc1 + [NH2] | 70.2 |
| amino | NCOC(=O)C(N)c1ccccc1 | NCOC(=O)[CH]c1ccccc1 + [NH2] | 70.3 |
| methyl | CCOC(=O)C(N)c1ccccc1 | CCOC(=O)[CH]c1ccccc1 + [NH2] | 70.3 |
| vinyl | C=CCOC(=O)C(N)c1ccccc1 | C=CCOC(=O)[CH]c1ccccc1 + [NH2] | 70.4 |
| acetamido | CC(=O)NCOC(=O)C(N)c1ccccc1 | CC(=O)NCOC(=O)[CH]c1ccccc1 + [NH2] | 70.4 |
| methoxy | COCOC(=O)C(N)c1ccccc1 | COCOC(=O)[CH]c1ccccc1 + [NH2] | 70.7 |
| hydroxymethyl | NC(C(=O)OCCO)c1ccccc1 | [NH2] + O=C([CH]c1ccccc1)OCCO | 70.7 |
| isopropyl | CC(C)COC(=O)C(N)c1ccccc1 | CC(C)COC(=O)[CH]c1ccccc1 + [NH2] | 70.8 |
| cyclopropyl | NC(C(=O)OCC1CC1)c1ccccc1 | [NH2] + O=C([CH]c1ccccc1)OCC1CC1 | 70.8 |
| aminomethyl | NCCOC(=O)C(N)c1ccccc1 | NCCOC(=O)[CH]c1ccccc1 + [NH2] | 71.0 |
| acetyl | CC(=O)COC(=O)C(N)c1ccccc1 | CC(=O)COC(=O)[CH]c1ccccc1 + [NH2] | 71.0 |
| methoxycarbonyl | COC(=O)COC(=O)C(N)c1ccccc1 | COC(=O)COC(=O)[CH]c1ccccc1 + [NH2] | 71.1 |
| ethyl | CCCOC(=O)C(N)c1ccccc1 | CCCOC(=O)[CH]c1ccccc1 + [NH2] | 71.2 |
| tert-butyl | CC(C)(C)COC(=O)C(N)c1ccccc1 | CC(C)(C)COC(=O)[CH]c1ccccc1 + [NH2] | 71.4 |
| phenyl | NC(C(=O)OCc1ccccc1)c1ccccc1 | [NH2] + O=C([CH]c1ccccc1)OCc1ccccc1 | 71.5 |
| dimethylamino | CN(C)COC(=O)C(N)c1ccccc1 | CN(C)COC(=O)[CH]c1ccccc1 + [NH2] | 71.6 |
| methylsulfonyl | CS(=O)(=O)COC(=O)C(N)c1ccccc1 | CS(=O)(=O)COC(=O)[CH]c1ccccc1 + [NH2] | 71.7 |
| methylthio | CSCOC(=O)C(N)c1ccccc1 | CSCOC(=O)[CH]c1ccccc1 + [NH2] | 71.9 |
| bromo | NC(C(=O)OCBr)c1ccccc1 | [NH2] + O=C([CH]c1ccccc1)OCBr | 71.9 |
| carbamoyl | NC(=O)COC(=O)C(N)c1ccccc1 | NC(=O)COC(=O)[CH]c1ccccc1 + [NH2] | 72.1 |